# Proton affinities, computed (gas phase, 298.15 K, ±0.5 kcal/mol)

## Oc1ccc(-c2ccccc2)o1

{"ion_formed": "[OH2+]c1ccc(-c2ccccc2)o1", "atom": "O", "proton_affinity_kcal_per_mol": 169.9}

## COCC(=O)OCC(C)(C)C

{"ion_formed": "COCC(=[OH+])OCC(C)(C)C", "atom": "O", "proton_affinity_kcal_per_mol": 208.1}
{"ion_formed": "C[OH+]CC(=O)OCC(C)(C)C", "atom": "O", "proton_affinity_kcal_per_mol": 201.0}
{"ion_formed": "COCC(=O)[OH+]CC(C)(C)C", "atom": "O", "proton_affinity_kcal_per_mol": 191.9}

## FC(F)(F)c1cc(C2CC2)on1

{"ion_formed": "FC(F)(F)c1cc(C2CC2)o[nH+]1", "atom": "N", "proton_affinity_kcal_per_mol": 202.3}

## CC(F)C=O

{"ion_formed": "CC(F)C=[OH+]", "atom": "O", "proton_affinity_kcal_per_mol": 182.3}